## Calculated electron affinities of radicals (gas phase, 298.15 K, machine-learned potential, ±2 kJ/mol)

radical: anion | electron affinity (kJ/mol)
[CH2]S(=O)(=O)c1nc2ccccc2[nH]1: [CH2-]S(=O)(=O)c1nc2ccccc2[nH]1 | 269.3
CSc1ccc2c(c1)[N]C(c1ccccc1)=N2: CSc1ccc2nc(-c3ccccc3)[n-]c2c1 | 309.3
CS(=O)(=O)C1=Nc2ccccc2[N]1: CS(=O)(=O)c1nc2ccccc2[n-]1 | 372.0